## Bond dissociation enthalpy by substituent (computed, gas phase, 298.15 K, machine-learned potential, ±0.03 eV)

substituent: molecule, product, bond dissociation enthalpy (eV)
vinyl: C=Cc1cc2cccc(C(N)=O)c2[nH]1, C=Cc1[c]c2cccc(C(N)=O)c2[nH]1 + [H], 5.211
methylthio: CSc1cc2cccc(C(N)=O)c2[nH]1, CSc1[c]c2cccc(C(N)=O)c2[nH]1 + [H], 5.211
tert-butyl: CC(C)(C)c1cc2cccc(C(N)=O)c2[nH]1, CC(C)(C)c1[c]c2cccc(C(N)=O)c2[nH]1 + [H], 5.185
hydroxy: NC(=O)c1cccc2cc(O)[nH]c12, NC(=O)c1cccc2[c]c(O)[nH]c12 + [H], 5.241
ethynyl: C#Cc1cc2cccc(C(N)=O)c2[nH]1, C#Cc1[c]c2cccc(C(N)=O)c2[nH]1 + [H], 5.236
ethyl: CCc1cc2cccc(C(N)=O)c2[nH]1, CCc1[c]c2cccc(C(N)=O)c2[nH]1 + [H], 5.197
chloro: NC(=O)c1cccc2cc(Cl)[nH]c12, NC(=O)c1cccc2[c]c(Cl)[nH]c12 + [H], 5.262
methylsulfonyl: CS(=O)(=O)c1cc2cccc(C(N)=O)c2[nH]1, CS(=O)(=O)c1[c]c2cccc(C(N)=O)c2[nH]1 + [H], 5.264
carbamoyl: NC(=O)c1cc2cccc(C(N)=O)c2[nH]1, NC(=O)c1[c]c2cccc(C(N)=O)c2[nH]1 + [H], 5.170
formyl: NC(=O)c1cccc2cc(C=O)[nH]c12, NC(=O)c1cccc2[c]c(C=O)[nH]c12 + [H], 5.218
aminomethyl: NCc1cc2cccc(C(N)=O)c2[nH]1, NCc1[c]c2cccc(C(N)=O)c2[nH]1 + [H], 5.202
hydroxymethyl: NC(=O)c1cccc2cc(CO)[nH]c12, NC(=O)c1cccc2[c]c(CO)[nH]c12 + [H], 5.205
methoxy: COc1cc2cccc(C(N)=O)c2[nH]1, COc1[c]c2cccc(C(N)=O)c2[nH]1 + [H], 5.234
trifluoromethyl: NC(=O)c1cccc2cc(C(F)(F)F)[nH]c12, NC(=O)c1cccc2[c]c(C(F)(F)F)[nH]c12 + [H], 5.253
methoxycarbonyl: COC(=O)c1cc2cccc(C(N)=O)c2[nH]1, COC(=O)c1[c]c2cccc(C(N)=O)c2[nH]1 + [H], 5.238
cyclopropyl: NC(=O)c1cccc2cc(C3CC3)[nH]c12, NC(=O)c1cccc2[c]c(C3CC3)[nH]c12 + [H], 5.206
cyano: N#Cc1cc2cccc(C(N)=O)c2[nH]1, N#Cc1[c]c2cccc(C(N)=O)c2[nH]1 + [H], 5.252
acetoxy: CC(=O)Oc1cc2cccc(C(N)=O)c2[nH]1, CC(=O)Oc1[c]c2cccc(C(N)=O)c2[nH]1 + [H], 5.236
isopropyl: CC(C)c1cc2cccc(C(N)=O)c2[nH]1, CC(C)c1[c]c2cccc(C(N)=O)c2[nH]1 + [H], 5.201
bromo: NC(=O)c1cccc2cc(Br)[nH]c12, NC(=O)c1cccc2[c]c(Br)[nH]c12 + [H], 5.255